Isomers of C11H16N7O5P, calculated (gas phase, 298.15 K, ±0.3 kcal/mol)

| isomer | relative enthalpy (kcal/mol) |
| --- | --- |
| CC(=O)O/N=C\CC(=O)N(/C=N/O)c1nnncc1[P@@](C)CNO | 0.0 |
| CC(=O)O/N=C\CC(=O)N(/C=N\O)c1nnncc1[P@@](C)CNO | 1.7 |
| CC(=O)O/N=C/CC(=O)N(/C=N/O)c1nnncc1[P@@](C)CNO | 4.3 |
| CC(=O)O/N=C/CC(=O)N(/C=N\O)c1nnncc1[P@@](C)CNO | 5.5 |